## Calculated bond dissociation enthalpies (isolated molecules, 298.15 K, ±0.6 kcal/mol)

### Sc1coc(Cc2ccccc2)n1

bond  radicals formed                                 bond dissociation enthalpy (kcal/mol)
C-H   Sc1[c]oc(Cc2ccccc2)n1 + hydrogen atom ([H])     122.0
C-H   Sc1coc(Cc2cc[c]cc2)n1 + hydrogen atom ([H])     112.9
C-H   Sc1coc(Cc2[c]cccc2)n1 + hydrogen atom ([H])     112.9
C-H   Sc1coc(Cc2c[c]ccc2)n1 + hydrogen atom ([H])     112.7
C-C   Sc1co[c]n1 + benzyl radical ([CH2]c1ccccc1)     100.3
C-S   sulfanyl radical ([SH]) + [c]1coc(Cc2ccccc2)n1  93.3
C-C   [CH2]c1nc(S)co1 + phenyl radical ([c]1ccccc1)   90.1
C-H   Sc1coc([CH]c2ccccc2)n1 + hydrogen atom ([H])    79.9
S-H   [S]c1coc(Cc2ccccc2)n1 + hydrogen atom ([H])     78.4

### Sc1nc(-c2ccccc2)co1

bond  radicals formed                                 bond dissociation enthalpy (kcal/mol)
C-C   Sc1n[c]co1 + phenyl radical ([c]1ccccc1)        126.2
C-H   Sc1nc(-c2ccccc2)[c]o1 + hydrogen atom ([H])     121.5
C-H   Sc1nc(-c2cc[c]cc2)co1 + hydrogen atom ([H])     113.0
C-H   Sc1nc(-c2c[c]ccc2)co1 + hydrogen atom ([H])     112.7
C-H   Sc1nc(-c2[c]cccc2)co1 + hydrogen atom ([H])     112.3
C-S   sulfanyl radical ([SH]) + [c]1nc(-c2ccccc2)co1  93.9
S-H   [S]c1nc(-c2ccccc2)co1 + hydrogen atom ([H])     79.2